**Conformers, computed (gas phase, atoms numbered as in the SMILES, hydrogens last, ±0.4 kJ/mol)**

C[C@H]1C[C@@H](NO)[C@H]2CCCC[C@H]2S1

{"conformer": "1", "shape": "C3-C4-N5-O6 -164°; C4-N5-O6-H22 -126°; C1 on C2 equatorial; N5 on C4 equatorial; C8 on C7 axial; C11 on C12 equatorial; C4 on C7 equatorial; S13 on C12 axial", "relative_energy_kj_per_mol": 0.0}
{"conformer": "2", "shape": "C3-C4-N5-O6 -74°; C4-N5-O6-H22 126°; C1 on C2 equatorial; N5 on C4 equatorial; C8 on C7 axial; C11 on C12 equatorial; C4 on C7 equatorial; S13 on C12 axial", "relative_energy_kj_per_mol": 1.1}
{"conformer": "3", "shape": "C3-C4-N5-O6 59°; C4-N5-O6-H22 -124°; C1 on C2 equatorial; N5 on C4 equatorial; C8 on C7 axial; C11 on C12 equatorial; C4 on C7 equatorial; S13 on C12 axial", "relative_energy_kj_per_mol": 9.8}
{"conformer": "4", "shape": "C3-C4-N5-O6 42°; C4-N5-O6-H22 127°; C1 on C2 equatorial; N5 on C4 equatorial; C8 on C7 axial; C11 on C12 equatorial; C4 on C7 equatorial; S13 on C12 axial", "relative_energy_kj_per_mol": 9.9}

CC(=O)c1cccc(C(=O)OCS(C)(=O)=O)c1

{"conformer": "1", "shape": "C1-C2-C4-C5 179°; C7-C8-C9-O10 -7°; C8-C9-O11-C12 178°; C9-O11-C12-S13 -98°; O11-C12-S13-C14 68°", "relative_energy_kj_per_mol": 0.0}
{"conformer": "2", "shape": "C1-C2-C4-C5 180°; C7-C8-C9-O10 5°; C8-C9-O11-C12 -179°; C9-O11-C12-S13 97°; O11-C12-S13-C14 -70°", "relative_energy_kj_per_mol": 0.0}
{"conformer": "3", "shape": "C1-C2-C4-C5 -180°; C7-C8-C9-O10 175°; C8-C9-O11-C12 -179°; C9-O11-C12-S13 -97°; O11-C12-S13-C14 69°", "relative_energy_kj_per_mol": 0.4}
{"conformer": "4", "shape": "C1-C2-C4-C5 1°; C7-C8-C9-O10 177°; C8-C9-O11-C12 -179°; C9-O11-C12-S13 -95°; O11-C12-S13-C14 73°", "relative_energy_kj_per_mol": 3.3}
{"conformer": "5", "shape": "C1-C2-C4-C5 1°; C7-C8-C9-O10 0°; C8-C9-O11-C12 -178°; C9-O11-C12-S13 -94°; O11-C12-S13-C14 73°", "relative_energy_kj_per_mol": 3.9}

COC[C@H](C=O)OC(C)=O

{"conformer": "1", "shape": "C1-O2-C3-C4 179°; O2-C3-C4-C5 -61°; C3-C4-C5-O6 -109°; C3-C4-O7-C8 -169°; C4-O7-C8-C9 -174°", "relative_energy_kj_per_mol": 0.0}
{"conformer": "2", "shape": "C1-O2-C3-C4 -176°; O2-C3-C4-C5 58°; C3-C4-C5-O6 60°; C3-C4-O7-C8 -81°; C4-O7-C8-C9 -179°", "relative_energy_kj_per_mol": 0.0}
{"conformer": "3", "shape": "C1-O2-C3-C4 77°; O2-C3-C4-C5 180°; C3-C4-C5-O6 48°; C3-C4-O7-C8 -100°; C4-O7-C8-C9 173°", "relative_energy_kj_per_mol": 0.2}
{"conformer": "4", "shape": "C1-O2-C3-C4 178°; O2-C3-C4-C5 51°; C3-C4-C5-O6 -126°; C3-C4-O7-C8 -162°; C4-O7-C8-C9 -172°", "relative_energy_kj_per_mol": 1.3}
{"conformer": "5", "shape": "C1-O2-C3-C4 -175°; O2-C3-C4-C5 -165°; C3-C4-C5-O6 -111°; C3-C4-O7-C8 -167°; C4-O7-C8-C9 -176°", "relative_energy_kj_per_mol": 2.0}

CC(=O)/C=C/P

{"conformer": "1", "shape": "C1-C2-C4-C5 0°; C4-C5-P6-H12 121°", "relative_energy_kj_per_mol": 0.0}
{"conformer": "2", "shape": "C1-C2-C4-C5 -180°; C4-C5-P6-H12 -125°", "relative_energy_kj_per_mol": 1.0}
{"conformer": "3", "shape": "C1-C2-C4-C5 0°; C4-C5-P6-H12 -46°", "relative_energy_kj_per_mol": 11.6}

CC(=O)/C=C\P

{"conformer": "1", "shape": "C1-C2-C4-C5 180°; C4-C5-P6-H12 -61°", "relative_energy_kj_per_mol": 0.0}
{"conformer": "2", "shape": "C1-C2-C4-C5 3°; C4-C5-P6-H12 156°", "relative_energy_kj_per_mol": 15.5}